Computed reaction thermochemistry (gas phase, 298.15 K, from a machine-learned potential, ±3 kJ/mol)

{"reaction": "COCOC(=O)NCC(C)=O + CN (methylamine) -> CN=C(C)CNC(=O)OCOC + O (water)", "type": "imine formation with methylamine", "heat_of_reaction_kj_per_mol": -7.4, "delta_g_kj_per_mol": -3.9, "log10_k": 0.7}
{"reaction": "COCOC(=O)NCC(C)=O + ClCl (chlorine) -> COCOC(=O)NC(Cl)C(C)=O + Cl (hydrogen chloride)", "type": "chlorination of a saturated carbon", "heat_of_reaction_kj_per_mol": -125.8, "delta_g_kj_per_mol": -123.2, "log10_k": 21.6}
{"reaction": "COCOC(=O)NCC(C)=O + O (water) -> COCOC(=O)NCC(C)(O)O", "type": "hydration of the carbonyl group", "heat_of_reaction_kj_per_mol": -30.0, "delta_g_kj_per_mol": 22.6, "log10_k": -4.0}
{"reaction": "COCOC(=O)NCC(C)=O + C (methane) -> CC=O (acetaldehyde) + CCNC(=O)OCOC", "type": "exchange of groups with methane", "heat_of_reaction_kj_per_mol": 35.3, "delta_g_kj_per_mol": 26.6, "log10_k": -4.7}
{"reaction": "COCOC(=O)NCC(C)=O + ClCl (chlorine) -> COCOC(=O)NCC(=O)CCl + Cl (hydrogen chloride)", "type": "chlorination of a saturated carbon", "heat_of_reaction_kj_per_mol": -104.0, "delta_g_kj_per_mol": -97.8, "log10_k": 17.1}
{"reaction": "COCOC(=O)NCC(C)=O + C (methane) -> CC(C)=O (acetone) + CNC(=O)OCOC", "type": "exchange of groups with methane", "heat_of_reaction_kj_per_mol": 19.5, "delta_g_kj_per_mol": 5.3, "log10_k": -0.9}
{"reaction": "COCOC(=O)NCC(C)=O + O (water) -> CC(=O)CNC(=O)O + COCO", "type": "hydrolysis of the C(=O)-O bond", "heat_of_reaction_kj_per_mol": -0.7, "delta_g_kj_per_mol": -8.4, "log10_k": 1.5}
{"reaction": "COCOC(=O)NCC(C)=O + O (water) -> CC(=O)CN + COCOC(=O)O", "type": "hydrolysis of the C(=O)-N bond", "heat_of_reaction_kj_per_mol": 33.3, "delta_g_kj_per_mol": 24.3, "log10_k": -4.3}
{"reaction": "CC(=O)Oc1cccc(NC[N+](=O)[O-])c1 + 3 [H][H] (hydrogen) -> CC(=O)Oc1cccc(NCN)c1 + 2 O (water)", "type": "reduction of the nitro group with hydrogen", "heat_of_reaction_kj_per_mol": -439.1, "delta_g_kj_per_mol": -425.6, "log10_k": 74.6}
{"reaction": "CC(=O)Oc1cccc(NC[N+](=O)[O-])c1 + ClCl (chlorine) -> CC(=O)Oc1cc(Cl)cc(NC[N+](=O)[O-])c1 + Cl (hydrogen chloride)", "type": "chlorination of the aromatic ring", "heat_of_reaction_kj_per_mol": -120.1, "delta_g_kj_per_mol": -117.3, "log10_k": 20.6}
{"reaction": "CC(=O)Oc1cccc(NC[N+](=O)[O-])c1 + O (water) -> CC(=O)O (acetic acid) + O=[N+]([O-])CNc1cccc(O)c1", "type": "hydrolysis of the C(=O)-O bond", "heat_of_reaction_kj_per_mol": -9.3, "delta_g_kj_per_mol": -15.1, "log10_k": 2.6}
{"reaction": "CC(=O)Oc1cccc(NC[N+](=O)[O-])c1 + C (methane) -> CC (ethane) + O=COc1cccc(NC[N+](=O)[O-])c1", "type": "exchange of groups with methane", "heat_of_reaction_kj_per_mol": 44.5, "delta_g_kj_per_mol": 43.3, "log10_k": -7.6}
{"reaction": "CC(=O)Oc1cccc(NC[N+](=O)[O-])c1 + O[N+](=O)[O-] (nitric acid) -> CC(=O)Oc1ccc([N+](=O)[O-])c(NC[N+](=O)[O-])c1 + O (water)", "type": "nitration of the aromatic ring with nitric acid", "heat_of_reaction_kj_per_mol": -125.4, "delta_g_kj_per_mol": -117.7, "log10_k": 20.6}
{"reaction": "CC(=O)Oc1cccc(NC[N+](=O)[O-])c1 + ClCl (chlorine) -> CC(=O)Oc1cc(NC[N+](=O)[O-])ccc1Cl + Cl (hydrogen chloride)", "type": "chlorination of the aromatic ring", "heat_of_reaction_kj_per_mol": -115.5, "delta_g_kj_per_mol": -112.6, "log10_k": 19.7}
{"reaction": "CC(=O)Oc1cccc(NC[N+](=O)[O-])c1 + O[N+](=O)[O-] (nitric acid) -> CC(=O)Oc1cc(NC[N+](=O)[O-])cc([N+](=O)[O-])c1 + O (water)", "type": "nitration of the aromatic ring with nitric acid", "heat_of_reaction_kj_per_mol": -123.0, "delta_g_kj_per_mol": -115.9, "log10_k": 20.3}
{"reaction": "CC(=O)Oc1cccc(NC[N+](=O)[O-])c1 + ClCl (chlorine) -> O=C(CCl)Oc1cccc(NC[N+](=O)[O-])c1 + Cl (hydrogen chloride)", "type": "chlorination of a saturated carbon", "heat_of_reaction_kj_per_mol": -94.8, "delta_g_kj_per_mol": -90.7, "log10_k": 15.9}
{"reaction": "C=CC(CO)C(=O)NCC(N)=O + O (water) -> C=CC(CO)C(=O)NCC(=O)O + N (ammonia)", "type": "hydrolysis of the C(=O)-N bond", "heat_of_reaction_kj_per_mol": 23.1, "delta_g_kj_per_mol": 20.1, "log10_k": -3.5}
{"reaction": "C=CC(CO)C(=O)NCC(N)=O + C=CC=C (1,3-butadiene) -> NC(=O)CNC(=O)C(CO)C1CC=CCC1", "type": "Diels-Alder reaction with 1,3-butadiene", "heat_of_reaction_kj_per_mol": -163.6, "delta_g_kj_per_mol": -98.2, "log10_k": 17.2}
{"reaction": "C=CC(CO)C(=O)NCC(N)=O + Br (hydrogen bromide) -> NC(=O)CNC(=O)C(CO)CCBr", "type": "addition of hydrogen bromide to the C=C bond", "heat_of_reaction_kj_per_mol": -71.4, "delta_g_kj_per_mol": -24.1, "log10_k": 4.2}
{"reaction": "C=CC(CO)C(=O)NCC(N)=O + [H][H] (hydrogen) -> CCC(CO)C(=O)NCC(N)=O", "type": "hydrogenation of the C=C bond", "heat_of_reaction_kj_per_mol": -120.1, "delta_g_kj_per_mol": -84.1, "log10_k": 14.7}
{"reaction": "C=CC(CO)C(=O)NCC(N)=O -> C=CC(=C)C(=O)NCC(N)=O + O (water)", "type": "loss of water", "heat_of_reaction_kj_per_mol": 36.3, "delta_g_kj_per_mol": -10.8, "log10_k": 1.9}
{"reaction": "C=CC(CO)C(=O)NCC(N)=O -> C=CC(C=O)C(=O)NCC(N)=O + [H][H] (hydrogen)", "type": "loss of hydrogen from the alcohol", "heat_of_reaction_kj_per_mol": 89.9, "delta_g_kj_per_mol": 51.3, "log10_k": -9.0}
{"reaction": "C=CC(CO)C(=O)NCC(N)=O + BrBr (bromine) -> NC(=O)CNC(=O)C(CO)C(Br)CBr", "type": "addition of bromine to the C=C bond", "heat_of_reaction_kj_per_mol": -121.0, "delta_g_kj_per_mol": -72.7, "log10_k": 12.7}
{"reaction": "C=CC(CO)C(=O)NCC(N)=O + O (water) -> CC(O)C(CO)C(=O)NCC(N)=O", "type": "addition of water to the C=C bond", "heat_of_reaction_kj_per_mol": -51.9, "delta_g_kj_per_mol": -2.1, "log10_k": 0.4}
{"reaction": "O=Cc1ccc(Cc2ccccc2)nc1 + O[N+](=O)[O-] (nitric acid) -> O=Cc1cnc(Cc2ccccc2)cc1[N+](=O)[O-] + O (water)", "type": "nitration of the aromatic ring with nitric acid", "heat_of_reaction_kj_per_mol": -94.9, "delta_g_kj_per_mol": -88.1, "log10_k": 15.4}
{"reaction": "O=Cc1ccc(Cc2ccccc2)nc1 + O[N+](=O)[O-] (nitric acid) -> O=Cc1ccc(Cc2cccc([N+](=O)[O-])c2)nc1 + O (water)", "type": "nitration of the aromatic ring with nitric acid", "heat_of_reaction_kj_per_mol": -128.4, "delta_g_kj_per_mol": -121.0, "log10_k": 21.2}
{"reaction": "O=Cc1ccc(Cc2ccccc2)nc1 + C#N (hydrogen cyanide) -> N#CC(O)c1ccc(Cc2ccccc2)nc1", "type": "addition of hydrogen cyanide to the carbonyl group", "heat_of_reaction_kj_per_mol": -35.7, "delta_g_kj_per_mol": 10.7, "log10_k": -1.9}
{"reaction": "O=Cc1ccc(Cc2ccccc2)nc1 + ClCl (chlorine) -> O=Cc1ccc(C(Cl)c2ccccc2)nc1 + Cl (hydrogen chloride)", "type": "chlorination of a saturated carbon", "heat_of_reaction_kj_per_mol": -114.0, "delta_g_kj_per_mol": -110.9, "log10_k": 19.4}
{"reaction": "O=Cc1ccc(Cc2ccccc2)nc1 + ClCl (chlorine) -> O=Cc1ccc(Cc2cccc(Cl)c2)nc1 + Cl (hydrogen chloride)", "type": "chlorination of the aromatic ring", "heat_of_reaction_kj_per_mol": -123.3, "delta_g_kj_per_mol": -120.1, "log10_k": 21.0}
{"reaction": "O=Cc1ccc(Cc2ccccc2)nc1 + O (water) -> OC(O)c1ccc(Cc2ccccc2)nc1", "type": "hydration of the carbonyl group", "heat_of_reaction_kj_per_mol": -14.1, "delta_g_kj_per_mol": 33.6, "log10_k": -5.9}
{"reaction": "O=Cc1ccc(Cc2ccccc2)nc1 + OO (hydrogen peroxide) -> O=C(O)c1ccc(Cc2ccccc2)nc1 + O (water)", "type": "oxidation of the C(=O)-H group with hydrogen peroxide", "heat_of_reaction_kj_per_mol": -365.1, "delta_g_kj_per_mol": -359.0, "log10_k": 62.9}